Conformers of O=C(N[C@H]1CCN[C@@H]2CNN[C@@H]21)c1nnn[nH]1, calculated (gas phase, atoms numbered as in the SMILES, hydrogens last, ±0.4 kJ/mol)

conformer,shape,energy above the lowest (kJ/mol)
1,O1-C2-N3-C4 3°; C2-N3-C4-C5 -61°; O1-C2-C13-N14 180°,0.0
2,O1-C2-N3-C4 3°; C2-N3-C4-C5 -63°; O1-C2-C13-N14 -179°,3.7
3,O1-C2-N3-C4 -3°; C2-N3-C4-C5 151°; O1-C2-C13-N14 178°; N3 on C4 axial; C9 on C8 equatorial; N11 on C12 axial,6.2
4,O1-C2-N3-C4 -2°; C2-N3-C4-C5 77°; O1-C2-C13-N14 -179°,9.6
5,O1-C2-N3-C4 4°; C2-N3-C4-C5 -64°; O1-C2-C13-N14 -178°,12.6